Computed geometry (gas phase, Å, at the energy minimum):

22
C7H10F4O
O -0.8980 0.6759 -1.4711
H 1.2478 0.5292 3.1642
H -1.4714 1.0464 1.1935
H 0.7598 1.5612 1.0021
H 1.5082 -1.1519 -0.0321
H -2.2778 -0.9099 0.0149
F -1.2458 1.9717 -3.1581
C 0.6286 0.4825 1.0955
H -1.0412 -0.2097 2.3503
F 0.5264 0.7422 -3.1850
C 0.9962 -0.2096 -0.2344
C -0.8660 0.1541 1.3396
H -0.2820 -1.3013 -1.6565
C -1.2247 -0.8964 0.2850
F -1.3995 -0.1542 -3.4721
C 1.5130 0.0319 2.2318
F 1.3513 -1.3374 2.4371
C -0.3359 -0.5339 -0.8878
H 2.5681 0.2025 2.0160
H -0.9369 -1.8904 0.6288
H 1.6337 0.3961 -0.8733
C -0.7541 0.8013 -2.7884
SMILES: FC[C@@H]1CC[C@@H](OC(F)(F)F)C1

22
C7H10F4O
F -0.3022 1.7101 2.7941
C -1.3312 0.8802 -0.0208
F 0.2875 -0.2306 3.4854
H -0.9936 1.2585 -2.1527
H 0.3756 -1.9842 0.2062
H -0.5374 -1.0585 -2.3069
C -0.4017 -1.3129 -0.1524
H -1.3101 -1.8988 -0.2888
H 2.0318 -0.2767 -0.8973
H -1.3068 -0.5236 1.6815
F 1.7889 1.1875 2.8720
C -0.0198 -0.5976 -1.4661
O 0.5829 0.2704 1.3391
F 1.8534 -1.9785 -1.9520
H -1.3751 1.8447 0.4777
H -2.3512 0.5687 -0.2541
H 0.4093 1.5058 -1.1256
C -0.4659 0.8727 -1.2837
C 1.4625 -0.6609 -1.7443
C -0.6999 -0.2020 0.8382
C 0.5834 0.7232 2.5925
H 1.7196 -0.0976 -2.6418
SMILES: FC[C@@H]1CC[C@H](OC(F)(F)F)C1

11
C3H4F4
F 0.8933 -1.5209 0.2502
C 0.8619 0.8243 0.5409
H 0.7544 -0.2817 -1.3179
H 0.4901 0.7341 1.5584
H 1.9480 0.8452 0.5594
C 0.4070 -0.3482 -0.2869
C -1.1059 -0.4787 -0.3352
F -1.6341 -0.6093 0.8802
F -1.4786 -1.5320 -1.0579
H 0.4995 1.7537 0.1079
F -1.6355 0.6135 -0.8989
SMILES: C[C@@H](F)C(F)(F)F

28
C11H16O
H 2.3454 3.8870 -1.5320
H 2.2424 3.9863 0.9333
H -0.5727 -1.9911 -2.3027
C 1.4826 3.4240 -1.0705
C -2.3477 -2.9762 2.3198
C -0.3378 -2.9816 0.1622
H 0.3427 -1.0413 0.5128
C -0.0324 -1.7363 -0.2303
O -1.3847 -3.9853 2.1068
C 0.5253 4.3970 -0.4198
C 0.1247 -0.0359 -2.0491
H -0.7258 -3.6949 -0.5583
H 0.7511 5.4502 -0.4836
H 0.2067 -2.6647 2.1999
C -0.1803 -3.4723 1.5661
C 1.4115 3.5240 0.4235
H 0.7598 2.4053 -2.8607
H -0.5233 4.1435 -0.4586
H -1.9642 -2.2072 2.9984
C 0.9486 2.2562 -1.8012
H -3.2118 -3.4536 2.7722
C 0.6730 1.0552 -1.2685
H -0.0483 0.1754 -3.0983
H 0.5244 -4.3028 1.6026
H -2.6470 -2.4971 1.3848
H 0.9395 2.7188 0.9652
H 0.8766 0.8884 -0.2184
C -0.1782 -1.2710 -1.5955
SMILES: COC/C=C/C=C\C=C\C1CC1